# Heats of reaction, calculated (isolated molecules, 298.15 K, from a machine-learned potential, ±0.6 kcal/mol)

| reaction | type | heat of reaction (kcal/mol) | Gibbs energy of reaction (kcal/mol) | log10 K |
| --- | --- | --- | --- | --- |
| CC(C)(CN)CC(=O)O + ClCl (chlorine) = CC(C)(CC(=O)O)C(N)Cl + Cl (hydrogen chloride) | chlorination of a saturated carbon | -33.2 | -32.7 | 23.9 |